# Enthalpies of isomers of C7H12N2O3S, calculated (gas phase, 298.15 K, ±1 kJ/mol)

isomer: enthalpy above the lowest of these (kJ/mol)
CN(/C=N\O)[C@@H]1C[C@@H](C(=O)O)CS1: 11.7
CN(/C=N\O)[C@@H]1C[C@H](C(=O)O)CS1: 15.8
CN(/C=N/O)[C@@H]1C[C@H](C(=O)O)CS1: 4.7
CN(/C=N/O)[C@@H]1C[C@@H](C(=O)O)CS1: 0.0